## Deprotonation enthalpies, computed (isolated molecules, 298.15 K, ±0.02 eV)

### CSc1nc[nH]n1

ion formed: atom, deprotonation enthalpy (eV)
CSc1nc[n-]n1: N, 14.710

### CC=CCC(=O)O

CC=CCC(=O)[O-]: O, 14.929
CC=C[CH-]C(=O)O: C, 15.438

### COC(=O)C(C)CN

COC(=O)[C-](C)CN: C, 16.050
COC(=O)C(C)C[NH-]: N, 16.886

### NC(=S)NCl

NC(=S)[N-]Cl: N, 14.348
[NH-]C(=S)NCl: N, 14.682

### 2-carbamoylfuran (NC(=O)c1ccco1)

[NH-]C(=O)c1ccco1: N, 15.495

### CC1CC(N)C(=O)O1

CC1C[C-](N)C(=O)O1: C, 16.017
CC1CC([NH-])C(=O)O1: N, 16.480

### O=C1CC(F)CN1S

O=C1CC(F)CN1[S-]: S, 14.615
O=C1[CH-]C(F)CN1S: C, 15.352

### COCC(=O)SC

CO[CH-]C(=O)SC: C, 15.644

### CC(=O)OCC=NCS

CC(=O)OCC=NC[S-]: S, 15.067
[CH2-]C(=O)OCC=NCS: C, 15.806

### NCC1CCCCC1N

[NH-]C1CCCCC1CN: N, 16.824
[NH-]CC1CCCCC1N: N, 16.849

### N#CCPCCl

N#C[CH-]PCCl: C, 15.088